Bond strengths, calculated (gas phase, 298.15 K, some bonds left out, ±0.02 eV)

NC1CCCCO1

bond: radicals formed, bond dissociation enthalpy (eV)
C-N: [NH2] + [CH]1CCCCO1, 3.912
C-H: N[C]1CCCCO1 + [H], 4.081
C-H: NC1CCC[CH]O1 + [H], 4.161
C-H: NC1C[CH]CCO1 + [H], 4.288
C-H: NC1CC[CH]CO1 + [H], 4.354
C-H: NC1[CH]CCCO1 + [H], 4.368
N-H: [NH]C1CCCCO1 + [H], 4.449

NCC1CCCC(F)O1

C-C: [CH2]N + FC1CCC[CH]O1, 3.609
C-N: [NH2] + [CH2]C1CCCC(F)O1, 3.795
C-H: N[CH]C1CCCC(F)O1 + [H], 4.006
C-H: NC[C]1CCCC(F)O1 + [H], 4.205
C-H: NCC1CCC[C](F)O1 + [H], 4.282
C-H: NCC1C[CH]CC(F)O1 + [H], 4.320
N-H: [NH]CC1CCCC(F)O1 + [H], 4.353
C-H: NCC1[CH]CCC(F)O1 + [H], 4.363
C-F: NCC1CCC[CH]O1 + [F], 5.138

NCC1CCCC(N)O1

C-C: [CH2]N + NC1CCC[CH]O1, 3.542
C-N: [NH2] + [CH2]C1CCCC(N)O1, 3.792
C-N: NCC1CCC[CH]O1 + [NH2], 3.917
C-H: N[CH]C1CCCC(N)O1 + [H], 3.999
C-H: NCC1CCC[C](N)O1 + [H], 4.091
C-H: NC[C]1CCCC(N)O1 + [H], 4.144
C-H: NCC1C[CH]CC(N)O1 + [H], 4.286
N-H: [NH]CC1CCCC(N)O1 + [H], 4.354
C-H: NCC1[CH]CCC(N)O1 + [H], 4.363
C-H: NCC1CC[CH]C(N)O1 + [H], 4.369
N-H: [NH]C1CCCC(CN)O1 + [H], 4.452

NCC1CCCC(O)O1

C-C: [CH2]N + OC1CCC[CH]O1, 3.572
C-N: [NH2] + [CH2]C1CCCC(O)O1, 3.792
C-H: N[CH]C1CCCC(O)O1 + [H], 4.020
C-H: NCC1CCC[C](O)O1 + [H], 4.096
C-H: NC[C]1CCCC(O)O1 + [H], 4.178
C-H: NCC1C[CH]CC(O)O1 + [H], 4.321
C-O: NCC1CCC[CH]O1 + [OH], 4.323
N-H: [NH]CC1CCCC(O)O1 + [H], 4.354
C-H: NCC1[CH]CCC(O)O1 + [H], 4.357
C-H: NCC1CC[CH]C(O)O1 + [H], 4.392
O-H: NCC1CCCC([O])O1 + [H], 4.594

NCC1CCCC(S)O1

C-S: NCC1CCC[CH]O1 + [SH], 3.143
C-C: [CH2]N + SC1CCC[CH]O1, 3.568
C-N: [NH2] + [CH2]C1CCCC(S)O1, 3.777
S-H: NCC1CCCC([S])O1 + [H], 3.798
C-H: N[CH]C1CCCC(S)O1 + [H], 3.986
C-H: NCC1CCC[C](S)O1 + [H], 4.010
C-H: NC[C]1CCCC(S)O1 + [H], 4.171
C-H: NCC1C[CH]CC(S)O1 + [H], 4.292
C-H: NCC1CC[CH]C(S)O1 + [H], 4.318
C-H: NCC1[CH]CCC(S)O1 + [H], 4.341
N-H: [NH]CC1CCCC(S)O1 + [H], 4.367

NCC1CCCCO1

C-C: [CH2]N + [CH]1CCCCO1, 3.546
C-N: [NH2] + [CH2]C1CCCCO1, 3.791
C-H: N[CH]C1CCCCO1 + [H], 3.994
C-H: NC[C]1CCCCO1 + [H], 4.145
C-H: NCC1CCC[CH]O1 + [H], 4.171
C-H: NCC1C[CH]CCO1 + [H], 4.294
C-H: NCC1CC[CH]CO1 + [H], 4.351
N-H: [NH]CC1CCCCO1 + [H], 4.352
C-H: NCC1[CH]CCCO1 + [H], 4.359

O=C(O)C1CCCCO1

C-C: O=[C]O + [CH]1CCCCO1, 3.849
C-H: O=C(O)C1CCC[CH]O1 + [H], 4.217
C-H: O=C(O)C1C[CH]CCO1 + [H], 4.311
C-H: O=C(O)C1CC[CH]CO1 + [H], 4.359
C-H: O=C(O)C1[CH]CCCO1 + [H], 4.365
C-O: O=[C]C1CCCCO1 + [OH], 4.764
O-H: [O]C(=O)C1CCCCO1 + [H], 4.822

O=CC1CCCC(F)O1

C-C: [CH]=O + FC1CCC[CH]O1, 3.510
C-H: O=[C]C1CCCC(F)O1 + [H], 3.922
C-H: O=CC1CCC[C](F)O1 + [H], 4.300
C-H: O=CC1C[CH]CC(F)O1 + [H], 4.329
C-H: O=CC1[CH]CCC(F)O1 + [H], 4.357
C-H: O=CC1CC[CH]C(F)O1 + [H], 4.374
C-F: O=CC1CCC[CH]O1 + [F], 5.133